Computed enthalpies of homolysis (gas phase, 298.15 K, machine-learned potential, ±0.02 eV):

**NS(=O)(=O)C1CNCS1**

bond: radicals formed | enthalpy of homolysis (eV)
N-S: amino radical, [NH2] + O=[S](=O)C1CNCS1 | 3.242
C-S: N[S](=O)=O + [CH]1CNCS1 | 2.865
N-H: [NH]S(=O)(=O)C1CNCS1 + hydrogen atom, [H] | 4.549
C-H: NS(=O)(=O)[C]1CNCS1 + hydrogen atom, [H] | 3.938
C-H: NS(=O)(=O)C1[CH]NCS1 + hydrogen atom, [H] | 3.993
N-H: NS(=O)(=O)C1C[N]CS1 + hydrogen atom, [H] | 4.070
C-H: NS(=O)(=O)C1CN[CH]S1 + hydrogen atom, [H] | 3.921

**C=CCCCCCC#N**

C-C: vinyl radical, [CH]=C + [CH2]CCCCC#N | 4.354
C-C: allyl radical, [CH2]C=C + [CH2]CCCC#N | 3.231
C-C: [CH2]CC=C + [CH2]CCC#N | 3.891
C-C: [CH2]CCC=C + [CH2]CC#N | 3.941
C-C: [CH2]CCCC=C + [CH2]C#N | 3.626
C-C: [CH2]CCCCC=C + [C]#N | 5.272
C-H: [CH]=CCCCCCC#N + hydrogen atom, [H] | 4.825
C-H: C=[C]CCCCCC#N + hydrogen atom, [H] | 4.668
C-H: C=C[CH]CCCCC#N + hydrogen atom, [H] | 3.694
C-H: C=CC[CH]CCCC#N + hydrogen atom, [H] | 4.309
C-H: C=CCC[CH]CCC#N + hydrogen atom, [H] | 4.308
C-H: C=CCCC[CH]CC#N + hydrogen atom, [H] | 4.346
C-H: C=CCCCC[CH]C#N + hydrogen atom, [H] | 4.044

**CC(=O)ON=CN**

C-C: methyl radical, [CH3] + NC=NO[C]=O | 4.012
C-O: acetyl radical, C[C]=O + NC=N[O] | 3.491
N-O: CC([O])=O + [N]=CN | 2.437
C-N: [CH]=NOC(C)=O + amino radical, [NH2] | 4.557
C-H: [CH2]C(=O)ON=CN + hydrogen atom, [H] | 4.281
C-H: CC(=O)ON=[C]N + hydrogen atom, [H] | 4.735
N-H: CC(=O)ON=C[NH] + hydrogen atom, [H] | 4.167